## Geometry (computed, isolated molecules, Å, at the energy minimum)

24
C7H13BO3
C 2.51 1.39 1.09
C -1.21 -0.58 0.29
H 3.20 1.45 0.24
H 1.73 -2.23 -3.30
C -1.82 -0.69 -1.05
O 1.22 1.18 0.56
O 0.78 -2.14 -3.29
H -3.08 -0.04 1.35
H 2.56 2.32 1.66
H 1.10 -0.11 -0.84
C -1.15 -1.01 -2.17
B 0.38 -1.30 -2.28
H -1.73 -1.09 -3.08
H -1.76 -0.69 2.44
C 0.24 1.07 1.58
H -2.89 -0.49 -1.10
H 0.50 0.25 2.26
O 1.36 -0.78 -1.49
H -0.36 -1.24 0.47
C -2.02 -0.22 1.50
C -1.07 0.79 0.92
H -1.50 1.61 0.37
H 0.21 2.00 2.17
H 2.81 0.56 1.73
SMILES: COC[C@@H]1C[C@H]1/C=C\B(O)O

20
C7H11BrO
C 0.83 0.55 0.62
C -0.92 -0.05 -1.17
H -0.37 -1.03 -3.53
H 1.87 -1.03 1.74
H -2.00 0.08 -1.35
H -1.13 -0.39 0.98
H 1.50 0.60 -0.24
C -0.88 -1.69 -2.83
H -0.39 0.66 -1.82
O -0.54 -1.37 -1.50
H -1.96 -1.62 -3.00
C -0.59 0.21 0.26
C 1.45 0.57 3.01
C -0.23 1.61 0.68
H -0.56 -2.71 -3.01
H -0.57 1.94 1.65
H 1.06 1.56 3.19
H -0.21 2.38 -0.08
Br 2.19 -0.23 4.55
C 1.44 -0.04 1.83
SMILES: COC[C@@H]1C[C@H]1/C=C/Br